Conformers of CN[C@H]1CC[C@@H](C)[C@@]1(F)C#Cc1cccc2ccccc12 (computed, gas phase, atoms numbered as in the SMILES, hydrogens last, ±0.1 kcal/mol)

{"conformer": "1", "shape": "C1-N2-C3-C4 72°", "energy_above_the_lowest_kcal_per_mol": 0.00}
{"conformer": "2", "shape": "C1-N2-C3-C4 151°", "energy_above_the_lowest_kcal_per_mol": 0.67}
{"conformer": "3", "shape": "C1-N2-C3-C4 66°", "energy_above_the_lowest_kcal_per_mol": 1.12}
{"conformer": "4", "shape": "C1-N2-C3-C4 64°", "energy_above_the_lowest_kcal_per_mol": 1.34}
{"conformer": "5", "shape": "C1-N2-C3-C4 152°", "energy_above_the_lowest_kcal_per_mol": 1.91}